**Calculated conformers (isolated molecules, atoms numbered as in the SMILES, hydrogens last, ±0.004 eV)**

CS/C=C\N(C)Cc1ccc(F)cc1

conformer,shape,energy above the lowest (eV)
1,C1-S2-C3-C4 127°; C3-C4-N5-C6 -161°; C4-N5-C7-C8 -87°; N5-C7-C8-C9 35°,0.000
2,C1-S2-C3-C4 124°; C3-C4-N5-C6 -162°; C4-N5-C7-C8 -85°; N5-C7-C8-C9 29°,0.001
3,C1-S2-C3-C4 -54°; C3-C4-N5-C6 177°; C4-N5-C7-C8 -72°; N5-C7-C8-C9 -94°,0.010
4,C1-S2-C3-C4 -104°; C3-C4-N5-C6 4°; C4-N5-C7-C8 -92°; N5-C7-C8-C9 -131°,0.039
5,C1-S2-C3-C4 -89°; C3-C4-N5-C6 -1°; C4-N5-C7-C8 -93°; N5-C7-C8-C9 -128°,0.040

O=C1CC[C@H]1CCO

conformer,shape,energy above the lowest (eV)
1,C4-C5-C6-C7 173°; C5-C6-C7-O8 -76°; C6-C7-O8-H18 54°; hydrogen bond O8-H···O1 1.93 Å,0.000
2,C4-C5-C6-C7 75°; C5-C6-C7-O8 83°; C6-C7-O8-H18 -61°; hydrogen bond O8-H···O1 1.95 Å,0.078
3,C4-C5-C6-C7 178°; C5-C6-C7-O8 64°; C6-C7-O8-H18 -170°,0.083
4,C4-C5-C6-C7 -79°; C5-C6-C7-O8 60°; C6-C7-O8-H18 178°,0.106
5,C4-C5-C6-C7 175°; C5-C6-C7-O8 178°; C6-C7-O8-H18 173°,0.118

O=C(CCF)OCc1ccco1

conformer,shape,energy above the lowest (eV)
1,O1-C2-C3-C4 34°; C2-C3-C4-F5 69°; O1-C2-O6-C7 3°; C2-O6-C7-C8 81°; O6-C7-C8-C9 -95°,0.000
2,O1-C2-C3-C4 -6°; C2-C3-C4-F5 179°; O1-C2-O6-C7 -3°; C2-O6-C7-C8 -81°; O6-C7-C8-C9 91°,0.005
3,O1-C2-C3-C4 31°; C2-C3-C4-F5 71°; O1-C2-O6-C7 -2°; C2-O6-C7-C8 -83°; O6-C7-C8-C9 93°,0.011
4,O1-C2-C3-C4 -7°; C2-C3-C4-F5 -179°; O1-C2-O6-C7 1°; C2-O6-C7-C8 177°; O6-C7-C8-C9 109°,0.036

C#Cn1ncc([Si](C)(C)C)n1

conformer,shape,energy above the lowest (eV)
1,C5-C6-Si7-C8 0°,0.000
2,C5-C6-Si7-C8 -38°,0.009